Conformers, computed (isolated molecules, atoms numbered as in the SMILES, hydrogens last, ±0.1 kcal/mol):

**NC[C@H]1[C@](Cl)(NO)[C@@H](NN)CN(C(F)F)[C@]1(N)C=O**

conformer	shape	energy above the lowest (kcal/mol)
1	H20-N1-C2-C3 -164°; N1-C2-C3-C4 -60°; C3-C4-N6-O7 78°; C4-N6-O7-H26 -131°; C4-C8-N9-N10 -165°; C2 on C3 equatorial; Cl5 on C4 axial; N6 on C4 equatorial; N9 on C8 equatorial; C13 on N12 equatorial; N17 on C16 axial; C18 on C16 equatorial; hydrogen bond N17-H···N1 2.21 Å; hydrogen bond N17-H···O19 2.22 Å	0.00
2	H20-N1-C2-C3 -55°; N1-C2-C3-C4 -176°; C3-C4-N6-O7 170°; C4-N6-O7-H26 56°; C4-C8-N9-N10 -172°; C2 on C3 equatorial; Cl5 on C4 axial; N6 on C4 equatorial; N9 on C8 equatorial; C13 on N12 equatorial; N17 on C16 axial; C18 on C16 equatorial	0.22
3	H20-N1-C2-C3 -166°; N1-C2-C3-C4 96°; C3-C4-N6-O7 -63°; C4-N6-O7-H26 98°; C4-C8-N9-N10 -82°; C2 on C3 equatorial; Cl5 on C4 axial; N6 on C4 equatorial; N9 on C8 equatorial; C13 on N12 axial; N17 on C16 axial; C18 on C16 equatorial; hydrogen bond O7-H···N1 2.07 Å	2.82
4	H20-N1-C2-C3 -81°; N1-C2-C3-C4 174°; C3-C4-N6-O7 170°; C4-N6-O7-H26 -51°; C4-C8-N9-N10 -166°; C2 on C3 equatorial; Cl5 on C4 axial; N6 on C4 equatorial; N9 on C8 equatorial; C13 on N12 axial; N17 on C16 axial; C18 on C16 equatorial; hydrogen bond N9-H···O7 2.07 Å	5.29
5	H20-N1-C2-C3 -72°; N1-C2-C3-C4 87°; C3-C4-N6-O7 52°; C4-N6-O7-H26 110°; C4-C8-N9-N10 -167°; hydrogen bond N6-H···N12 2.23 Å	5.83

**NC[C@H]1[C@H](F)c2cnncc2SC[C@@]1(C=O)OC(F)(F)F**

conformer	shape	energy above the lowest (kcal/mol)
1	H22-N1-C2-C3 -80°; N1-C2-C3-C4 -169°; C13-C14-C15-O16 -62°; C13-C14-O17-C18 -79°; C14-O17-C18-F19 37°	0.00
2	H22-N1-C2-C3 166°; N1-C2-C3-C4 83°; C13-C14-C15-O16 -45°; C13-C14-O17-C18 -49°; C14-O17-C18-F19 -41°	2.42
3	H22-N1-C2-C3 -53°; N1-C2-C3-C4 -53°; C13-C14-C15-O16 -43°; C13-C14-O17-C18 -50°; C14-O17-C18-F19 81°; hydrogen bond N1-H···O17 2.26 Å	2.75
4	H22-N1-C2-C3 -163°; N1-C2-C3-C4 87°; C13-C14-C15-O16 -53°; C13-C14-O17-C18 -47°; C14-O17-C18-F19 79°	4.24
5	H22-N1-C2-C3 87°; N1-C2-C3-C4 -75°; C13-C14-C15-O16 169°; C13-C14-O17-C18 -52°; C14-O17-C18-F19 -158°	5.24

**NC[C@H]1[C@@H](F)c2cnncc2SC[C@]1(C=O)OC(F)(F)F**

conformer	shape	energy above the lowest (kcal/mol)
1	H22-N1-C2-C3 -167°; N1-C2-C3-C4 66°; C13-C14-C15-O16 -148°; C13-C14-O17-C18 48°; C14-O17-C18-F19 159°	0.00
2	H22-N1-C2-C3 -164°; N1-C2-C3-C4 -90°; C13-C14-C15-O16 179°; C13-C14-O17-C18 53°; C14-O17-C18-F19 40°	0.52
3	H22-N1-C2-C3 -92°; N1-C2-C3-C4 -46°; C13-C14-C15-O16 -150°; C13-C14-O17-C18 48°; C14-O17-C18-F19 158°	1.62